## Computed electron affinities of radicals (isolated molecules, 298.15 K, ±0.5 kcal/mol)

radical: anion | electron affinity (kcal/mol)
- [NH]Cc1ccc(O)o1: [NH-]Cc1ccc(O)o1 | 22.6
- NCc1ccc([O])o1: NCc1ccc([O-])o1 | 42.0
- [NH]C(=O)CCCBr: [NH-]C(=O)CCCBr | 71.3
- [NH]CCOCc1cccs1: [NH-]CCOCc1cccs1 | 23.0
- O=C([CH]Br)CC(O)S: O=C([CH-]Br)CC(O)S | 64.4
- O=C([CH]C(O)S)CBr: O=C([CH-]C(O)S)CBr | 67.7
- [O]C(S)CC(=O)CBr: O=C(CBr)CC([O-])S | 75.7
- O=C(CBr)CC(O)[S]: O=C(CBr)CC(O)[S-] | 67.2
- [O]N1CCN(F)CC1: [O-]N1CCN(F)CC1 | 22.0